# Conformers, calculated (isolated molecules, atoms numbered as in the SMILES, hydrogens last, machine-learned potential, ±0.1 kcal/mol)

## C[N+](C)([O-])CCC(F)F

conformer: shape | ΔE (kcal/mol)
1: C1-N2-C5-C6 -167°; N2-C5-C6-C7 82°; C5-C6-C7-F8 175° | 0.00
2: C1-N2-C5-C6 -169°; N2-C5-C6-C7 174°; C5-C6-C7-F8 62° | 1.17
3: C1-N2-C5-C6 170°; N2-C5-C6-C7 118°; C5-C6-C7-F8 -58° | 1.72
4: C1-N2-C5-C6 -172°; N2-C5-C6-C7 174°; C5-C6-C7-F8 -60° | 2.50
5: C1-N2-C5-C6 -69°; N2-C5-C6-C7 118°; C5-C6-C7-F8 -59° | 3.01

## C[N+](C)([O-])CCC(N)=O

1: C1-N2-C5-C6 73°; N2-C5-C6-C7 102°; C5-C6-C7-N8 -51°; C6-C7-N8-H20 -176°; hydrogen bond N8-H···O4 1.81 Å | 0.00
2: C1-N2-C5-C6 -150°; N2-C5-C6-C7 -63°; C5-C6-C7-N8 94°; C6-C7-N8-H20 -172°; hydrogen bond N8-H···O4 1.97 Å | 1.52
3: C1-N2-C5-C6 65°; N2-C5-C6-C7 -89°; C5-C6-C7-N8 157°; C6-C7-N8-H20 176° | 2.91
4: C1-N2-C5-C6 -69°; N2-C5-C6-C7 -169°; C5-C6-C7-N8 161°; C6-C7-N8-H20 -14° | 4.55

## C[N+](C)([O-])CCC1CCC1

1: C1-N2-C5-C6 177°; N2-C5-C6-C7 -170°; C5-C6-C7-C8 -68° | 0.00
2: C1-N2-C5-C6 61°; N2-C5-C6-C7 -179°; C5-C6-C7-C8 174° | 0.89
3: C1-N2-C5-C6 -175°; N2-C5-C6-C7 -67°; C5-C6-C7-C8 -61° | 1.02
4: C1-N2-C5-C6 178°; N2-C5-C6-C7 101°; C5-C6-C7-C8 172° | 1.57
5: C1-N2-C5-C6 -61°; N2-C5-C6-C7 179°; C5-C6-C7-C8 -76° | 1.79

## C[N+](C)([O-])CCCCO

1: C1-N2-C5-C6 174°; N2-C5-C6-C7 -122°; C5-C6-C7-C8 63°; C6-C7-C8-O9 52°; C7-C8-O9-H24 -77°; hydrogen bond O9-H···O4 1.79 Å | 0.00
2: C1-N2-C5-C6 174°; N2-C5-C6-C7 63°; C5-C6-C7-C8 52°; C6-C7-C8-O9 52°; C7-C8-O9-H24 179° | 5.61
3: C1-N2-C5-C6 -65°; N2-C5-C6-C7 -160°; C5-C6-C7-C8 -74°; C6-C7-C8-O9 65°; C7-C8-O9-H24 175° | 5.93
4: C1-N2-C5-C6 -65°; N2-C5-C6-C7 -170°; C5-C6-C7-C8 177°; C6-C7-C8-O9 63°; C7-C8-O9-H24 -75° | 6.23
5: C1-N2-C5-C6 -64°; N2-C5-C6-C7 -166°; C5-C6-C7-C8 180°; C6-C7-C8-O9 177°; C7-C8-O9-H24 66° | 6.27

## C[N+](C)([O-])CCCF

1: C1-N2-C5-C6 -66°; N2-C5-C6-C7 -164°; C5-C6-C7-F8 -62° | 0.00
2: C1-N2-C5-C6 -76°; N2-C5-C6-C7 -90°; C5-C6-C7-F8 -64° | 0.56
3: C1-N2-C5-C6 150°; N2-C5-C6-C7 62°; C5-C6-C7-F8 52° | 1.40
4: C1-N2-C5-C6 71°; N2-C5-C6-C7 176°; C5-C6-C7-F8 -60° | 1.53
5: C1-N2-C5-C6 65°; N2-C5-C6-C7 -175°; C5-C6-C7-F8 65° | 2.69

## C[N+](C)([O-])CCCO

1: C1-N2-C5-C6 -172°; N2-C5-C6-C7 -63°; C5-C6-C7-O8 74°; C6-C7-O8-H21 -66°; hydrogen bond O8-H···O4 1.68 Å | 0.00
2: C1-N2-C5-C6 173°; N2-C5-C6-C7 56°; C5-C6-C7-O8 40°; C6-C7-O8-H21 -73°; hydrogen bond O8-H···O4 1.79 Å | 1.65
3: C1-N2-C5-C6 -77°; N2-C5-C6-C7 -102°; C5-C6-C7-O8 49°; C6-C7-O8-H21 17°; hydrogen bond O8-H···O4 1.71 Å | 2.42
4: C1-N2-C5-C6 -149°; N2-C5-C6-C7 -60°; C5-C6-C7-O8 75°; C6-C7-O8-H21 -11°; hydrogen bond O8-H···O4 1.71 Å | 3.17
5: C1-N2-C5-C6 -65°; N2-C5-C6-C7 -164°; C5-C6-C7-O8 -61°; C6-C7-O8-H21 -179° | 6.86